Bond lengths and angles (calculated, gas phase, atoms numbered as in the SMILES, hydrogens last):

CO/C(CC1CCC1)=N\Cc1ccc(C#N)cc1:

bond: length (Å)
C1-O2: 1.423
O2-C3: 1.362
C3-C4: 1.500
C4-C5: 1.522
C5-C6: 1.545
C6-C7: 1.545
C7-C8: 1.545
C3=N9: 1.268
N9-C10: 1.450
C10-C11: 1.508
C11:C12: 1.397
C12:C13: 1.385
C13:C14: 1.397
C14-C15: 1.434
C15#N16: 1.158
C14:C17: 1.394
C17:C18: 1.389
C8-C5: 1.545
C18:C11: 1.392
C1-H19: 1.085
C1-H20: 1.089
C1-H21: 1.088
C4-H22: 1.088
C4-H23: 1.091
C5-H24: 1.092
C6-H25: 1.088
C6-H26: 1.091
C7-H27: 1.087
C7-H28: 1.089
C8-H29: 1.090
C8-H30: 1.087
C10-H31: 1.094
C10-H32: 1.095
C12-H33: 1.083
C13-H34: 1.080
C17-H35: 1.080
C18-H36: 1.079

angle: value (degrees)
C1-O2-C3: 119.3
O2-C3-C4: 119.7
O2-C3-N9: 120.0
C4-C3-N9: 120.2
C3-C4-C5: 111.0
C4-C5-C6: 118.2
C4-C5-C8: 118.2
C6-C5-C8: 88.3
C5-C6-C7: 88.2
C6-C7-C8: 88.3
C7-C8-C5: 88.1
C3-N9-C10: 117.3
N9-C10-C11: 112.0
C10-C11-C12: 118.9

CP(C)c1cnc(NN)c(CN)c1:

bond: length (Å)
C1-P2: 1.839
P2-C3: 1.839
P2-C4: 1.821
C4:C5: 1.385
C5:N6: 1.342
N6:C7: 1.328
C7-N8: 1.375
N8-N9: 1.413
C7:C10: 1.422
C10-C11: 1.501
C11-N12: 1.468
C10:C13: 1.375
C13:C4: 1.407
C1-H14: 1.091
C1-H15: 1.089
C1-H16: 1.090
C3-H17: 1.089
C3-H18: 1.090
C3-H19: 1.091
C5-H20: 1.084
N8-H21: 1.011
N9-H22: 1.016
N9-H23: 1.013
C11-H24: 1.092
C11-H25: 1.094
N12-H26: 1.012
N12-H27: 1.011
C13-H28: 1.085

angle: value (degrees)
C1-P2-C3: 98.6
C1-P2-C4: 100.6
C3-P2-C4: 100.6
P2-C4-C5: 118.9
P2-C4-C13: 124.9
C5-C4-C13: 116.2
C4-C5-N6: 124.8
C5-N6-C7: 117.7
N6-C7-N8: 118.2
N6-C7-C10: 123.1
N8-C7-C10: 118.7
C7-N8-N9: 119.4
C7-C10-C11: 121.0
C7-C10-C13: 117.1

COP(=O)(OC)c1cccc(CC(C)=O)c1:

bond: length (Å)
C1-O2: 1.436
O2-P3: 1.575
P3=O4: 1.462
P3-O5: 1.590
O5-C6: 1.433
P3-C7: 1.783
C7:C8: 1.395
C8:C9: 1.389
C9:C10: 1.390
C10:C11: 1.395
C11-C12: 1.509
C12-C13: 1.521
C13-C14: 1.505
C13=O15: 1.211
C11:C16: 1.392
C16:C7: 1.395
C1-H17: 1.084
C1-H18: 1.088
C1-H19: 1.088
C6-H20: 1.084
C6-H21: 1.090
C6-H22: 1.087
C8-H23: 1.081
C9-H24: 1.081
C10-H25: 1.082
C12-H26: 1.088
C12-H27: 1.090
C14-H28: 1.085
C14-H29: 1.090
C14-H30: 1.091
C16-H31: 1.083

angle: value (degrees)
C1-O2-P3: 118.1
O2-P3-O4: 117.3
O2-P3-O5: 100.7
O2-P3-C7: 102.7
O4-P3-O5: 114.2
O4-P3-C7: 114.0
O5-P3-C7: 106.4
P3-O5-C6: 117.8
P3-C7-C8: 121.4
P3-C7-C16: 118.5
C8-C7-C16: 120.0
C7-C8-C9: 119.6
C8-C9-C10: 120.1
C9-C10-C11: 120.7